Effects of one substituent (computed, gas phase, 298.15 K, from a machine-learned potential, ±0.02 eV)

Bond dissociation enthalpy:

{"substituent": "cyclopropyl", "molecule": "CC(CC1CC1)OC(=O)CC(F)(F)F", "product": "[CH2]C(CC1CC1)OC(=O)CC(F)(F)F + [H]", "bond_dissociation_enthalpy_ev": 4.462}
{"substituent": "chloromethyl", "molecule": "CC(CCCl)OC(=O)CC(F)(F)F", "product": "[CH2]C(CCCl)OC(=O)CC(F)(F)F + [H]", "bond_dissociation_enthalpy_ev": 4.468}
{"substituent": "H", "molecule": "CC(C)OC(=O)CC(F)(F)F", "product": "[CH2]C(C)OC(=O)CC(F)(F)F + [H]", "bond_dissociation_enthalpy_ev": 4.460}
{"substituent": "phenoxy", "molecule": "CC(COc1ccccc1)OC(=O)CC(F)(F)F", "product": "[CH2]C(COc1ccccc1)OC(=O)CC(F)(F)F + [H]", "bond_dissociation_enthalpy_ev": 4.496}
{"substituent": "phenyl", "molecule": "CC(Cc1ccccc1)OC(=O)CC(F)(F)F", "product": "[CH2]C(Cc1ccccc1)OC(=O)CC(F)(F)F + [H]", "bond_dissociation_enthalpy_ev": 4.469}
{"substituent": "dimethylphosphino", "molecule": "CC(CP(C)C)OC(=O)CC(F)(F)F", "product": "[CH2]C(CP(C)C)OC(=O)CC(F)(F)F + [H]", "bond_dissociation_enthalpy_ev": 4.471}
{"substituent": "bromo", "molecule": "CC(CBr)OC(=O)CC(F)(F)F", "product": "[CH2]C(CBr)OC(=O)CC(F)(F)F + [H]", "bond_dissociation_enthalpy_ev": 4.494}
{"substituent": "allyl", "molecule": "C=CCCC(C)OC(=O)CC(F)(F)F", "product": "[CH2]C(CCC=C)OC(=O)CC(F)(F)F + [H]", "bond_dissociation_enthalpy_ev": 4.460}
{"substituent": "acetoxy", "molecule": "CC(=O)OCC(C)OC(=O)CC(F)(F)F", "product": "[CH2]C(COC(C)=O)OC(=O)CC(F)(F)F + [H]", "bond_dissociation_enthalpy_ev": 4.478}

{"substituent": "dihydroxyboryl", "molecule": "CC(=N)B(O)O", "product": "CC(=[N])B(O)O + [H]", "bond_dissociation_enthalpy_ev": 3.840}
{"substituent": "benzyl", "molecule": "CC(=N)Cc1ccccc1", "product": "CC(=[N])Cc1ccccc1 + [H]", "bond_dissociation_enthalpy_ev": 3.931}
{"substituent": "trifluoromethoxy", "molecule": "CC(=N)OC(F)(F)F", "product": "CC(=[N])OC(F)(F)F + [H]", "bond_dissociation_enthalpy_ev": 4.272}
{"substituent": "formyl", "molecule": "CC(=N)C=O", "product": "CC(=[N])C=O + [H]", "bond_dissociation_enthalpy_ev": 3.971}
{"substituent": "2-oxopropyl", "molecule": "CC(=N)CC(C)=O", "product": "CC(=[N])CC(C)=O + [H]", "bond_dissociation_enthalpy_ev": 3.948}
{"substituent": "4-nitrophenyl", "molecule": "CC(=N)c1ccc([N+](=O)[O-])cc1", "product": "CC(=[N])c1ccc([N+](=O)[O-])cc1 + [H]", "bond_dissociation_enthalpy_ev": 3.999}
{"substituent": "ethynyl", "molecule": "C#CC(C)=N", "product": "C#CC(C)=[N] + [H]", "bond_dissociation_enthalpy_ev": 4.042}
{"substituent": "4-cyanophenyl", "molecule": "CC(=N)c1ccc(C#N)cc1", "product": "CC(=[N])c1ccc(C#N)cc1 + [H]", "bond_dissociation_enthalpy_ev": 3.998}
{"substituent": "acetoxy", "molecule": "CC(=N)OC(C)=O", "product": "CC(=[N])OC(C)=O + [H]", "bond_dissociation_enthalpy_ev": 4.268}
{"substituent": "2-hydroxyethyl", "molecule": "CC(=N)CCO", "product": "CC(=[N])CCO + [H]", "bond_dissociation_enthalpy_ev": 3.993}
{"substituent": "silyl", "molecule": "CC(=N)[SiH3]", "product": "CC(=[N])[SiH3] + [H]", "bond_dissociation_enthalpy_ev": 3.677}
{"substituent": "methylsulfonyl", "molecule": "CC(=N)S(C)(=O)=O", "product": "CC(=[N])S(C)(=O)=O + [H]", "bond_dissociation_enthalpy_ev": 3.918}
{"substituent": "carbamoyl", "molecule": "CC(=N)C(N)=O", "product": "CC(=[N])C(N)=O + [H]", "bond_dissociation_enthalpy_ev": 3.983}
{"substituent": "4-methoxyphenyl", "molecule": "COc1ccc(C(C)=N)cc1", "product": "COc1ccc(C(C)=[N])cc1 + [H]", "bond_dissociation_enthalpy_ev": 3.967}
{"substituent": "isopropenyl", "molecule": "C=C(C)C(C)=N", "product": "C=C(C)C(C)=[N] + [H]", "bond_dissociation_enthalpy_ev": 3.943}
{"substituent": "bromo", "molecule": "CC(=N)Br", "product": "CC(=[N])Br + [H]", "bond_dissociation_enthalpy_ev": 4.066}
{"substituent": "cyclobutyl", "molecule": "CC(=N)C1CCC1", "product": "CC(=[N])C1CCC1 + [H]", "bond_dissociation_enthalpy_ev": 3.948}
{"substituent": "phenoxy", "molecule": "CC(=N)Oc1ccccc1", "product": "CC(=[N])Oc1ccccc1 + [H]", "bond_dissociation_enthalpy_ev": 4.273}
{"substituent": "carboxymethyl", "molecule": "CC(=N)CC(=O)O", "product": "CC(=[N])CC(=O)O + [H]", "bond_dissociation_enthalpy_ev": 4.034}
{"substituent": "4-chlorophenyl", "molecule": "CC(=N)c1ccc(Cl)cc1", "product": "CC(=[N])c1ccc(Cl)cc1 + [H]", "bond_dissociation_enthalpy_ev": 3.983}

Proton affinity:

{"substituent": "cyclopropyl", "molecule": "Brc1ccnc(C2CC2)c1", "product": "Brc1cc[nH+]c(C2CC2)c1", "proton_affinity_ev": 9.801}
{"substituent": "phenyl", "molecule": "Brc1ccnc(-c2ccccc2)c1", "product": "Brc1cc[nH+]c(-c2ccccc2)c1", "proton_affinity_ev": 9.785}
{"substituent": "ethynyl", "molecule": "C#Cc1cc(Br)ccn1", "product": "C#Cc1cc(Br)cc[nH+]1", "proton_affinity_ev": 9.539}
{"substituent": "ethyl", "molecule": "CCc1cc(Br)ccn1", "product": "CCc1cc(Br)cc[nH+]1", "proton_affinity_ev": 9.719}
{"substituent": "cyano", "molecule": "N#Cc1cc(Br)ccn1", "product": "N#Cc1cc(Br)cc[nH+]1", "proton_affinity_ev": 8.951}
{"substituent": "acetamido", "molecule": "CC(=O)Nc1cc(Br)ccn1", "product": "CC(=O)Nc1cc(Br)cc[nH+]1", "proton_affinity_ev": 9.815}
{"substituent": "carboxy", "molecule": "O=C(O)c1cc(Br)ccn1", "product": "O=C(O)c1cc(Br)cc[nH+]1", "proton_affinity_ev": 9.373}
{"substituent": "amino", "molecule": "Nc1cc(Br)ccn1", "product": "Nc1cc(Br)cc[nH+]1", "proton_affinity_ev": 9.677}
{"substituent": "trifluoromethyl", "molecule": "FC(F)(F)c1cc(Br)ccn1", "product": "FC(F)(F)c1cc(Br)cc[nH+]1", "proton_affinity_ev": 9.092}
{"substituent": "methylthio", "molecule": "CSc1cc(Br)ccn1", "product": "CSc1cc(Br)cc[nH+]1", "proton_affinity_ev": 9.593}
{"substituent": "chloro", "molecule": "Clc1cc(Br)ccn1", "product": "Clc1cc(Br)cc[nH+]1", "proton_affinity_ev": 9.248}
{"substituent": "dimethylamino", "molecule": "CN(C)c1cc(Br)ccn1", "product": "CN(C)c1cc(Br)cc[nH+]1", "proton_affinity_ev": 9.945}
{"substituent": "hydroxymethyl", "molecule": "OCc1cc(Br)ccn1", "product": "OCc1cc(Br)cc[nH+]1", "proton_affinity_ev": 9.744}
{"substituent": "acetyl", "molecule": "CC(=O)c1cc(Br)ccn1", "product": "CC(=O)c1cc(Br)cc[nH+]1", "proton_affinity_ev": 9.517}
{"substituent": "nitro", "molecule": "O=[N+]([O-])c1cc(Br)ccn1", "product": "O=[N+]([O-])c1cc(Br)cc[nH+]1", "proton_affinity_ev": 8.965}
{"substituent": "mercapto", "molecule": "Sc1cc(Br)ccn1", "product": "Sc1cc(Br)cc[nH+]1", "proton_affinity_ev": 9.417}
{"substituent": "hydroxy", "molecule": "Oc1cc(Br)ccn1", "product": "Oc1cc(Br)cc[nH+]1", "proton_affinity_ev": 9.337}
{"substituent": "methoxycarbonyl", "molecule": "COC(=O)c1cc(Br)ccn1", "product": "COC(=O)c1cc(Br)cc[nH+]1", "proton_affinity_ev": 9.664}
{"substituent": "acetoxy", "molecule": "CC(=O)Oc1cc(Br)ccn1", "product": "CC(=O)Oc1cc(Br)cc[nH+]1", "proton_affinity_ev": 9.639}
{"substituent": "benzyl", "molecule": "Brc1ccnc(Cc2ccccc2)c1", "product": "Brc1cc[nH+]c(Cc2ccccc2)c1", "proton_affinity_ev": 9.919}